Proton affinities, calculated (isolated molecules, 298.15 K, from a machine-learned potential, ±0.5 kcal/mol)

**N#C[SiH2]OCC=O**

{"ion_formed": "[NH+]#C[SiH2]OCC=O", "atom": "N", "proton_affinity_kcal_per_mol": 196.6}
{"ion_formed": "N#C[SiH2]OCC=[OH+]", "atom": "O", "proton_affinity_kcal_per_mol": 184.0}
{"ion_formed": "N#C[SiH2][OH+]CC=O", "atom": "O", "proton_affinity_kcal_per_mol": 179.5}

**N#Cc1ccc([SiH2]OCCl)cc1**

{"ion_formed": "[NH+]#Cc1ccc([SiH2]OCCl)cc1", "atom": "N", "proton_affinity_kcal_per_mol": 194.5}
{"ion_formed": "N#Cc1ccc([SiH2][OH+]CCl)cc1", "atom": "O", "proton_affinity_kcal_per_mol": 181.2}

**NC(=O)CO[SiH2]C1CC1**

{"ion_formed": "NC(=[OH+])CO[SiH2]C1CC1", "atom": "O", "proton_affinity_kcal_per_mol": 212.6}

**NC(=O)CO[SiH2]C=O**

{"ion_formed": "NC(=[OH+])CO[SiH2]C=O", "atom": "O", "proton_affinity_kcal_per_mol": 216.5}

**NC(=O)CO[SiH2]OC(F)(F)F**

{"ion_formed": "NC(=[OH+])CO[SiH2]OC(F)(F)F", "atom": "O", "proton_affinity_kcal_per_mol": 204.9}

**NC(=O)CO[SiH2][SiH3]**

{"ion_formed": "NC(=[OH+])CO[SiH2][SiH3]", "atom": "O", "proton_affinity_kcal_per_mol": 210.6}